# Effects of one substituent, computed (isolated molecules, 298.15 K, ±0.02 eV)

## Deprotonation enthalpy

substituent: molecule | product | deprotonation enthalpy (eV)
- nitro: O=C(O)CNC[N+](=O)[O-] | O=C(O)CN[CH-][N+](=O)[O-] | 14.547
- formyl: O=CCNCC(=O)O | O=C[CH-]NCC(=O)O | 14.992
- methoxycarbonyl: COC(=O)CNCC(=O)O | COC(=O)[CH-]NCC(=O)O | 15.418
- methylsulfonyl: CS(=O)(=O)CNCC(=O)O | CS(=O)(=O)[CH-]NCC(=O)O | 15.446
- cyano: N#CCNCC(=O)O | N#C[CH-]NCC(=O)O | 15.579
- carbamoyl: NC(=O)CNCC(=O)O | NC(=O)[CH-]NCC(=O)O | 15.825

## Exchange of chlorine for hydroxyl with O

substituent: molecule | product | reaction enthalpy (eV)
- formyl: O=CCC(Cl)C(F)F | O=CCC(O)C(F)F + Cl | 0.049
- methylthio: CSCC(Cl)C(F)F | CSCC(O)C(F)F + Cl | 0.056
- H: CC(Cl)C(F)F | CC(O)C(F)F + Cl | 0.109
- 4-methoxyphenyl: COc1ccc(CC(Cl)C(F)F)cc1 | COc1ccc(CC(O)C(F)F)cc1 + Cl | 0.112
- mercapto: FC(F)C(Cl)CS | OC(CS)C(F)F + Cl | 0.154
- ethyl: CCCC(Cl)C(F)F | CCCC(O)C(F)F + Cl | 0.173